# Calculated geometry (isolated molecules, Å, at the energy minimum)

## CC/C=C\[S@@](C)=O, C5H10OS

Rotational constants (GHz): 4.504, 1.103, 1.031

17
CC/C=C\[S@@](C)=O C5H10OS
C -2.0455 1.9007 0.1719
C -1.2744 0.7625 -0.4924
C 0.2027 0.9710 -0.3775
C 1.0962 0.1390 0.1612
S 0.6755 -1.4078 0.9202
C 1.6232 -2.4263 -0.2179
O 1.4002 -1.4524 2.2127
H -1.8209 1.9473 1.2361
H -1.7797 2.8611 -0.2699
H -3.1186 1.7607 0.0551
H -1.5385 0.7194 -1.5517
H -1.5581 -0.1929 -0.0542
H 0.5753 1.9158 -0.7634
H 2.1491 0.3872 0.2424
H 2.6615 -2.1014 -0.1873
H 1.2103 -2.3324 -1.2203
H 1.5417 -3.4515 0.1349

## N[C@@H](OC(F)(F)F)C(=O)NCB(O)O, C4H8BF3N2O4

Rotational constants (GHz): 1.387, 0.309, 0.278

22
N[C@@H](OC(F)(F)F)C(=O)NCB(O)O C4H8BF3N2O4
N -0.4115 -2.0552 1.5461
C 0.0645 -1.5922 0.2944
O -0.9790 -1.6286 -0.7153
C -1.0448 -2.7679 -1.4172
F -2.1204 -2.7303 -2.1788
F -1.1071 -3.8507 -0.6374
F 0.0226 -2.9350 -2.2115
C 0.5121 -0.1352 0.4270
O 1.1021 0.2102 1.4507
N 0.2663 0.6595 -0.6093
C 0.7605 2.0363 -0.7061
B 0.1943 3.0480 0.3885
O 0.1666 2.7696 1.7097
O -0.2366 4.2567 -0.0661
H -0.2192 -3.0317 1.7010
H -0.0100 -1.4978 2.2879
H 0.9088 -2.1582 -0.1094
H -0.2776 0.2743 -1.3608
H 1.8518 2.0135 -0.6365
H 0.5125 2.3925 -1.7027
H 0.5546 1.8980 1.8875
H -0.5106 4.8244 0.6581

## C=C[C@@]12CC[C@@H]([Si](C)(C)C)CC[C@@]1(C=O)SCN2, C14H25NOSSi

Rotational constants (GHz): 0.664, 0.218, 0.205

43
C=C[C@@]12CC[C@@H]([Si](C)(C)C)CC[C@@]1(C=O)SCN2 C14H25NOSSi
C 3.2612 0.7459 2.2195
C 2.0061 0.6741 1.7812
C 1.4950 1.4256 0.5726
C 1.6092 0.5440 -0.6820
C 0.8229 -0.7613 -0.6853
C -0.7010 -0.6339 -0.5198
Si -1.5785 -2.1576 -1.2110
C -1.0384 -3.6715 -0.2544
C -3.4309 -1.9416 -1.0592
C -1.1530 -2.3641 -3.0199
C -1.0860 -0.4056 0.9500
C -0.9617 1.0249 1.5054
C 0.0558 1.9543 0.8378
C -0.5775 2.6534 -0.3576
O -0.0269 3.0013 -1.3766
S 0.3103 3.3989 1.9425
C 2.0547 3.6100 1.3441
N 2.3219 2.6122 0.3400
H 3.5862 0.1583 3.0659
H 3.9810 1.3911 1.7348
H 1.3071 0.0168 2.2818
H 1.3120 1.1384 -1.5454
H 2.6719 0.3195 -0.7905
H 1.2001 -1.4268 0.0970
H 1.0552 -1.2529 -1.6334
H -1.0586 0.2048 -1.1341
H -1.2797 -3.5808 0.8059
H -1.5370 -4.5657 -0.6319
H 0.0374 -3.8312 -0.3406
H -3.9477 -2.7848 -1.5208
H -3.7606 -1.8854 -0.0215
H -3.7641 -1.0346 -1.5668
H -1.7114 -3.1985 -3.4477
H -1.4103 -1.4684 -3.5880
H -0.0926 -2.5648 -3.1747
H -2.1175 -0.7183 1.1285
H -0.4702 -1.0786 1.5515
H -0.7400 0.9792 2.5716
H -1.9336 1.5204 1.4291
H -1.6440 2.8932 -0.1879
H 2.6852 3.4735 2.2190
H 2.1909 4.6077 0.9373
H 2.0572 2.9787 -0.5663

## C=C[C@@]12CC[C@H]([Si](C)(C)C)CC[C@@]1(C=O)SCN2, C14H25NOSSi

Rotational constants (GHz): 0.662, 0.215, 0.201

43
C=C[C@@]12CC[C@H]([Si](C)(C)C)CC[C@@]1(C=O)SCN2 C14H25NOSSi
C -0.4932 0.3262 -3.6353
C -0.3109 -0.2506 -2.4488
C 1.0438 -0.3777 -1.7856
C 1.3159 0.8382 -0.8865
C 0.1449 1.3389 -0.0328
C -0.7061 0.3084 0.7422
Si -1.5080 1.1341 2.2383
C -2.2639 2.7635 1.7205
C -0.2114 1.4235 3.5551
C -2.8532 0.0248 2.9167
C 0.0169 -0.9855 1.1494
C 0.1066 -2.0342 0.0339
C 1.1713 -1.7129 -1.0049
C 2.5330 -1.9347 -0.3559
O 3.5370 -1.2757 -0.4995
S 1.2335 -2.9748 -2.3230
C 1.9719 -1.7309 -3.4995
N 2.0698 -0.4541 -2.8307
H -1.4843 0.4285 -4.0535
H 0.3465 0.7001 -4.2047
H -1.1687 -0.6172 -1.9026
H 2.1757 0.6209 -0.2547
H 1.6151 1.6523 -1.5494
H 0.5797 2.0599 0.6673
H -0.5311 1.9156 -0.6658
H -1.5443 0.0103 0.1014
H -2.7848 3.2298 2.5583
H -1.5071 3.4650 1.3681
H -2.9886 2.6233 0.9165
H 0.6030 2.0499 3.1878
H 0.2205 0.4829 3.9003
H -0.6476 1.9244 4.4209
H -3.6184 -0.1692 2.1632
H -2.4634 -0.9371 3.2520
H -3.3430 0.4947 3.7713
H -0.5138 -1.4539 1.9825
H 1.0170 -0.7534 1.5314
H -0.8647 -2.1529 -0.4472
H 0.3497 -3.0068 0.4713
H 2.5477 -2.8469 0.2689
H 1.2880 -1.6858 -4.3432
H 2.9510 -2.0678 -3.8270
H 2.9678 -0.3929 -2.3668

## CCCC(=N)OCOC(F)(F)F, C6H10F3NO2

Rotational constants (GHz): 1.598, 0.499, 0.442

22
CCCC(=N)OCOC(F)(F)F C6H10F3NO2
C -1.9628 -1.0896 -1.0339
C -1.9994 0.4033 -0.7435
C -0.8664 1.1630 -1.4351
C 0.4886 0.6638 -1.0303
N 1.4189 0.1881 -1.7515
O 0.6579 0.7615 0.3071
C 1.9009 0.2842 0.7780
O 1.8957 0.4570 2.1755
C 1.4199 -0.5796 2.8896
F 1.4149 -0.2292 4.1605
F 2.1794 -1.6719 2.7559
F 0.1826 -0.9291 2.5365
H -1.0446 -1.5399 -0.6562
H -2.0117 -1.2834 -2.1061
H -2.8002 -1.5997 -0.5616
H -2.9464 0.8269 -1.0788
H -1.9357 0.5729 0.3312
H -0.9251 2.2235 -1.1850
H -0.9512 1.0687 -2.5180
H 1.1331 0.1777 -2.7239
H 2.7120 0.8902 0.3895
H 2.0396 -0.7583 0.4999

## COC(=O)c1cccnc1OC(=O)c1nnnc(N)c1OCCN, C13H14N6O5

Rotational constants (GHz): 0.422, 0.165, 0.136

38
COC(=O)c1cccnc1OC(=O)c1nnnc(N)c1OCCN C13H14N6O5
C 1.0348 2.2353 -0.9553
O -0.0615 1.4851 -1.4966
C 0.2183 0.8343 -2.6286
O 1.2863 0.8898 -3.1862
C -0.9332 0.0581 -3.1728
C -0.8813 -0.2782 -4.5213
C -1.9232 -0.9913 -5.0932
C -2.9846 -1.3604 -4.2815
N -3.0454 -1.0723 -2.9779
C -2.0520 -0.3861 -2.4586
O -2.2190 -0.0857 -1.1194
C -1.3218 -0.6151 -0.2698
O -0.4663 -1.4004 -0.5783
C -1.5163 -0.0977 1.1169
N -2.7878 0.0836 1.5346
N -3.0049 0.5108 2.7517
N -2.0182 0.7944 3.5871
C -0.7427 0.6414 3.2062
N 0.2277 0.9789 4.0725
C -0.4348 0.1618 1.9195
O 0.8631 0.0843 1.5294
C 1.5158 -1.1728 1.7797
C 2.9349 -0.8757 2.1979
N 2.9648 -0.2741 3.5361
H 0.6363 2.7321 -0.0786
H 1.3911 2.9559 -1.6859
H 1.8410 1.5629 -0.6771
H -0.0193 0.0324 -5.0936
H -1.9143 -1.2566 -6.1394
H -3.8230 -1.9156 -4.6795
H 1.1928 0.7234 3.8853
H -0.0609 1.2322 4.9996
H 1.4763 -1.7671 0.8687
H 0.9841 -1.7079 2.5713
H 3.5203 -1.7966 2.1279
H 3.3559 -0.1637 1.4893
H 3.8341 0.2213 3.6799
H 2.9330 -1.0008 4.2401